## Conformers of CC(=O)Cc1cccc(/C=C\C(N)=O)c1, calculated (gas phase, atoms numbered as in the SMILES, hydrogens last, machine-learned potential, ±0.4 kJ/mol)

{"conformer": "1", "shape": "C1-C2-C4-C5 178°; C2-C4-C5-C6 -109°; C8-C9-C10-C11 145°; C10-C11-C12-N13 -56°; C11-C12-N13-H26 19°", "delta_e_kj_per_mol": 0.0}
{"conformer": "2", "shape": "C1-C2-C4-C5 -74°; C2-C4-C5-C6 -78°; C8-C9-C10-C11 142°; C10-C11-C12-N13 -64°; C11-C12-N13-H26 4°", "delta_e_kj_per_mol": 5.2}
{"conformer": "3", "shape": "C1-C2-C4-C5 55°; C2-C4-C5-C6 82°; C8-C9-C10-C11 -150°; C10-C11-C12-N13 -174°; C11-C12-N13-H26 -177°", "delta_e_kj_per_mol": 6.0}